Calculated positions (pm), a relaxed molecule. Atoms in the order of the SMILES, hydrogens last

F/C=C\Cc1ccncc1

Bonds of each atom but hydrogen, with their lengths:
F1: C2 134.6
C2: F1 134.6, C3 132.5, H11 107.8
C3: C2 132.5, C4 150.0, H12 108.1
C4: C3 150.0, C5 150.8, H13 109.0, H14 108.8
C5: C4 150.8, C6 138.9, C10 139.3
C6: C5 138.9, C7 139.1, H15 108.2
C7: C6 139.1, N8 133.4, H16 108.3
N8: C7 133.4, C9 133.7
C9: N8 133.7, C10 138.8, H17 108.2
C10: C5 139.3, C9 138.8, H18 108.1

atom,x (pm),y (pm),z (pm)
F1,-283.8,57.4,204.3
C2,-160.0,96.3,240.1
C3,-66.2,122.7,150.3
C4,-84.0,111.5,1.8
C5,7.9,6.7,-55.8
C6,127.0,40.5,-118.8
C7,209.7,-60.6,-166.6
N8,181.8,-190.6,-155.9
C9,66.9,-222.3,-95.4
C10,-22.0,-128.8,-44.1
H11,-148.2,102.6,347.1
H12,30.5,151.8,188.8
H13,-62.5,207.7,-44.8
H14,-187.5,86.3,-20.5
H15,155.7,144.1,-131.2
H16,303.0,-35.9,-215.8
H17,45.0,-328.0,-87.7
H18,-113.1,-161.2,4.3